Proton affinities, computed (gas phase, 298.15 K, ±1.9 kJ/mol):

COC(=O)C(C)Cl

| ion formed | atom | proton affinity (kJ/mol) |
| --- | --- | --- |
| COC(=[OH+])C(C)Cl | O | 822.6 |
| C[OH+]C(=O)C(C)Cl | O | 740.6 |

COC(=O)COCCN

| ion formed | atom | proton affinity (kJ/mol) |
| --- | --- | --- |
| COC(=O)COCC[NH3+] | N | 976.9 |

C=CCCC(=O)S

| ion formed | atom | proton affinity (kJ/mol) |
| --- | --- | --- |
| C=CCCC(=[OH+])S | O | 834.5 |
| C=CCCC(=O)[SH2+] | S | 768.9 |

CC(N)(C#N)S(C)(=O)=O

| ion formed | atom | proton affinity (kJ/mol) |
| --- | --- | --- |
| CC([NH3+])(C#N)S(C)(=O)=O | N | 826.5 |
| CC(N)(C#N)S(C)(=O)=[OH+] | O | 794.0 |
| CC(N)(C#[NH+])S(C)(=O)=O | N | 778.5 |

CSCCP(=O)(O)O

| ion formed | atom | proton affinity (kJ/mol) |
| --- | --- | --- |
| CSCCP(O)(O)=[OH+] | O | 892.8 |
| C[SH+]CCP(=O)(O)O | S | 876.3 |

O=C(O)C(=O)CCF

| ion formed | atom | proton affinity (kJ/mol) |
| --- | --- | --- |
| O=C(CCF)C(O)=[OH+] | O | 782.5 |
| O=C(O)C(=[OH+])CCF | O | 760.2 |
| O=C([OH2+])C(=O)CCF | O | 695.4 |